Bonds broken and formed, calculated (gas phase, 298.15 K, bond dissociation enthalpies in kJ/mol, from a machine-learned potential, ±3 kJ/mol)

CC(=O)Nc1ccc(OC(C)=O)nn1 + C (methane) → COc1ccc(NC(C)=O)nn1 + CC=O (acetaldehyde)
Broken: O-C in CC(=O)Nc1ccc(OC(C)=O)nn1 328.6, C-H in C (methane) 438.0
Formed: O-C in COc1ccc(NC(C)=O)nn1 299.9, C-H in CC=O (acetaldehyde) 372.9
ΔH = 766.6 - 672.8 = 93.8 kJ/mol